Reaction thermochemistry, calculated (gas phase, 298.15 K, machine-learned potential, ±0.6 kcal/mol):

reaction: reaction enthalpy (kcal/mol)
CCCNCC=O + ClCl = CCCNC(Cl)C=O + Cl: -34.2
CCCNCC=O + CN = CCCNCC=NC + O: -4.1
CCCNCC=O + C = CC=O + CCCNC: 3.8
CCCNCC=O + NO = CCCNCC=NO + O: -12.4